Calculated bond lengths and angles of C[C@H]1CCN[C@H](C)C1 (isolated molecules, atoms numbered as in the SMILES, hydrogens last)

bond: length (Å)
- C1-C2: 1.526
- C2-C3: 1.531
- C3-C4: 1.521
- C4-N5: 1.459
- N5-C6: 1.461
- C6-C7: 1.516
- C6-C8: 1.523
- C8-C2: 1.531

angle: value (degrees)
- C1-C2-C3: 112.1
- C1-C2-C8: 112.2
- C3-C2-C8: 109.3
- C2-C3-C4: 111.7
- C3-C4-N5: 109.2
- C4-N5-C6: 112.2
- N5-C6-C7: 109.3
- N5-C6-C8: 108.3
- C7-C6-C8: 111.3
- C6-C8-C2: 112.9